Computed conformers (isolated molecules, atoms numbered as in the SMILES, hydrogens last, ±0.4 kJ/mol)

CC(=N)c1ccc(Cl)cc1:

| conformer | shape | relative energy (kJ/mol) |
| --- | --- | --- |
| 1 | C1-C2-C4-C5 -180° | 0.00 |
| 2 | C1-C2-C4-C5 26° | 5.93 |

CS(=O)(=O)c1cccc(NC(=O)CC#N)c1:

| conformer | shape | relative energy (kJ/mol) |
| --- | --- | --- |
| 1 | C1-S2-C5-C6 86°; C8-C9-N10-C11 0°; C9-N10-C11-O12 -1°; N10-C11-C13-C14 4° | 0.00 |
| 2 | C1-S2-C5-C6 -90°; C8-C9-N10-C11 0°; C9-N10-C11-O12 -1°; N10-C11-C13-C14 -1° | 0.08 |
| 3 | C1-S2-C5-C6 -99°; C8-C9-N10-C11 163°; C9-N10-C11-O12 1°; N10-C11-C13-C14 7° | 0.77 |

CS[C@@](O)(Nc1cc[nH]n1)N1CC[C@@H]2C[C@@](N)(C(C)C)S[C@H]21:

| conformer | shape | relative energy (kJ/mol) |
| --- | --- | --- |
| 1 | C1-S2-C3-O4 -174°; S2-C3-O4-H26 74°; S2-C3-N5-C6 -57°; C3-N5-C6-C7 144°; S2-C3-N11-C12 177°; hydrogen bond O4-H···N10 1.92 Å | 0.00 |
| 2 | C1-S2-C3-O4 -174°; S2-C3-O4-H26 74°; S2-C3-N5-C6 -57°; C3-N5-C6-C7 144°; S2-C3-N11-C12 177°; hydrogen bond O4-H···N10 1.92 Å | 0.82 |
| 3 | C1-S2-C3-O4 -178°; S2-C3-O4-H26 157°; S2-C3-N5-C6 72°; C3-N5-C6-C7 43°; S2-C3-N11-C12 175° | 21.41 |
| 4 | C1-S2-C3-O4 -177°; S2-C3-O4-H26 156°; S2-C3-N5-C6 72°; C3-N5-C6-C7 45°; S2-C3-N11-C12 174° | 22.62 |
| 5 | C1-S2-C3-O4 -48°; S2-C3-O4-H26 81°; S2-C3-N5-C6 172°; C3-N5-C6-C7 24°; S2-C3-N11-C12 70° | 24.45 |

CS[C@@](O)(Nc1cc[nH]n1)N1CC[C@@H]2C[C@](N)(C(C)C)S[C@H]21:

| conformer | shape | relative energy (kJ/mol) |
| --- | --- | --- |
| 1 | C1-S2-C3-O4 -152°; S2-C3-O4-H26 65°; S2-C3-N5-C6 -70°; C3-N5-C6-C7 175°; S2-C3-N11-C12 68°; hydrogen bond O4-H···N10 2.01 Å | 0.00 |
| 2 | C1-S2-C3-O4 -51°; S2-C3-O4-H26 165°; S2-C3-N5-C6 -176°; C3-N5-C6-C7 -151°; S2-C3-N11-C12 68°; hydrogen bond O4-H···N10 1.88 Å | 2.33 |
| 3 | C1-S2-C3-O4 3°; S2-C3-O4-H26 70°; S2-C3-N5-C6 -71°; C3-N5-C6-C7 171°; S2-C3-N11-C12 69°; hydrogen bond O4-H···N10 1.96 Å | 6.38 |
| 4 | C1-S2-C3-O4 -51°; S2-C3-O4-H26 167°; S2-C3-N5-C6 -176°; C3-N5-C6-C7 -152°; S2-C3-N11-C12 66°; hydrogen bond O4-H···N10 1.89 Å | 10.94 |
| 5 | C1-S2-C3-O4 -58°; S2-C3-O4-H26 -82°; S2-C3-N5-C6 48°; C3-N5-C6-C7 -143°; S2-C3-N11-C12 -33° | 17.31 |